**Geometry of CP(C)COC(=O)/C=C\C(C)(C)C, C10H19O2P, computed (isolated molecules, Å, at the energy minimum)**

32
CP(C)COC(=O)/C=C\C(C)(C)C
H 0.0367 -4.2642 -1.4973
H 0.7075 0.1850 -2.3420
O 1.1171 1.8459 -0.6866
O 1.2187 0.2473 0.8981
H 1.9706 2.3605 1.1315
H -0.7198 1.8279 2.2064
H -1.9601 -1.6886 0.3407
C -1.1339 2.4091 1.3847
H -1.3200 1.7469 0.5380
H 1.7475 -2.0150 0.9500
C 1.2908 -2.8903 0.4978
H -1.7149 4.7698 -0.4237
H -2.0823 2.8381 1.7068
H 1.9900 -3.3253 -0.2175
C 1.0139 0.5730 -0.2466
H -0.8850 3.4782 -1.3160
C -0.7473 4.3138 -0.6303
P 0.0041 3.7820 0.9576
H -1.5842 -3.5906 -1.2807
H 1.1013 -3.6303 1.2773
C 1.4475 2.8353 0.3040
H 0.0084 -1.9948 -2.3179
C 0.6359 -0.2980 -1.3773
H -1.2228 -2.6883 1.5949
C -0.6403 -3.8036 -0.7763
H -0.6152 -1.0562 1.3064
C -1.0164 -1.9432 0.8249
H -0.1168 5.0667 -1.1017
H -0.8348 -4.5269 0.0155
C -0.0299 -2.5282 -0.1899
H 2.1166 3.5364 -0.1918
C 0.2170 -1.5723 -1.3389

Rotational constants (GHz): 1.525, 0.315, 0.307